# Calculated enthalpies of homolysis (isolated molecules, 298.15 K, some bonds left out, machine-learned potential, ±0.6 kcal/mol)

## O=CC1NC1c1ccccc1

bond	radicals formed	enthalpy of homolysis (kcal/mol)
C-H	O=[C]C1NC1c1ccccc1 + hydrogen atom ([H])	91.2
C-C	formyl radical ([CH]=O) + [CH]1NC1c1ccccc1	92.6
N-H	O=CC1[N]C1c1ccccc1 + hydrogen atom ([H])	98.5
C-H	O=CC1N[C]1c1ccccc1 + hydrogen atom ([H])	98.6
C-H	O=C[C]1NC1c1ccccc1 + hydrogen atom ([H])	100.7
C-C	O=CC1[CH]N1 + phenyl radical ([c]1ccccc1)	110.7
C-H	O=CC1NC1c1c[c]ccc1 + hydrogen atom ([H])	112.6
C-H	O=CC1NC1c1[c]cccc1 + hydrogen atom ([H])	112.9
C-H	O=CC1NC1c1cc[c]cc1 + hydrogen atom ([H])	113.0

## CC(=O)NCOC(=O)NCC(=O)O

bond	radicals formed	enthalpy of homolysis (kcal/mol)
C-H	CC(=O)NCOC(=O)N[CH]C(=O)O + hydrogen atom ([H])	84.0
C-C	[CH2]NC(=O)OCNC(C)=O + O=[C]O	85.9
C-O	[CH2]NC(C)=O + [O]C(=O)NCC(=O)O	87.9
C-C	methyl radical ([CH3]) + O=[C]NCOC(=O)NCC(=O)O	89.0
C-N	CC(=O)NCOC([NH])=O + [CH2]C(=O)O	92.8
C-H	[CH2]C(=O)NCOC(=O)NCC(=O)O + hydrogen atom ([H])	98.4
C-N	acetyl radical (C[C]=O) + [NH]COC(=O)NCC(=O)O	98.7
C-N	CC([NH])=O + [CH2]OC(=O)NCC(=O)O	99.5
C-H	CC(=O)N[CH]OC(=O)NCC(=O)O + hydrogen atom ([H])	100.0
C-O	CC(=O)NC[O] + O=[C]NCC(=O)O	101.2
C-N	CC(=O)NCO[C]=O + [NH]CC(=O)O	102.8
C-O	CC(=O)NCOC(=O)NC[C]=O + hydroxyl radical ([OH])	110.6
N-H	CC(=O)[N]COC(=O)NCC(=O)O + hydrogen atom ([H])	110.7
O-H	CC(=O)NCOC(=O)NCC([O])=O + hydrogen atom ([H])	110.9
N-H	CC(=O)NCOC(=O)[N]CC(=O)O + hydrogen atom ([H])	111.6

## O=C(Cc1cccs1)Oc1ccccc1

bond	radicals formed	enthalpy of homolysis (kcal/mol)
C-O	O=[C]Cc1cccs1 + phenoxy radical ([O]c1ccccc1)	76.2
C-H	O=C([CH]c1cccs1)Oc1ccccc1 + hydrogen atom ([H])	79.9
C-O	[O]C(=O)Cc1cccs1 + phenyl radical ([c]1ccccc1)	100.3
C-C	[CH2]C(=O)Oc1ccccc1 + [c]1cccs1	102.8
C-H	O=C(Cc1cccs1)Oc1c[c]ccc1 + hydrogen atom ([H])	112.9
C-H	O=C(Cc1cccs1)Oc1cc[c]cc1 + hydrogen atom ([H])	113.3
C-H	O=C(Cc1cccs1)Oc1[c]cccc1 + hydrogen atom ([H])	113.9
C-H	O=C(Cc1c[c]cs1)Oc1ccccc1 + hydrogen atom ([H])	115.5
C-H	O=C(Cc1[c]ccs1)Oc1ccccc1 + hydrogen atom ([H])	115.7
C-H	O=C(Cc1cc[c]s1)Oc1ccccc1 + hydrogen atom ([H])	117.6

## C#Cc1cc(S(C)(=O)=O)ccn1

bond	radicals formed	enthalpy of homolysis (kcal/mol)
C-S	C#Cc1cc([S](=O)=O)ccn1 + methyl radical ([CH3])	72.4
C-S	C#Cc1c[c]ccn1 + C[S](=O)=O	80.0
C-H	C#Cc1cc(S([CH2])(=O)=O)ccn1 + hydrogen atom ([H])	104.6
C-H	C#Cc1cc(S(C)(=O)=O)c[c]n1 + hydrogen atom ([H])	107.9
C-H	C#Cc1[c]c(S(C)(=O)=O)ccn1 + hydrogen atom ([H])	115.3
C-H	C#Cc1cc(S(C)(=O)=O)[c]cn1 + hydrogen atom ([H])	115.3
C-C	[C]#C + CS(=O)(=O)c1c[c]ncc1	133.2
C-H	[C]#Cc1cc(S(C)(=O)=O)ccn1 + hydrogen atom ([H])	133.9